Computed positions (Å) and forces (kcal/mol/Å, ±0.2), a distorted molecule. Atoms in the order of the SMILES, hydrogens last

**CSCC(=O)O[C@H](C)CCCl**

Energy above the relaxed shape: 32.5 kcal/mol

24
positions, forces
C 1.884 0.213 -2.661 -9.0 24.7 -46.6
S 2.731 -0.256 -1.162 -1.9 9.3 14.2
C 2.230 1.143 -0.051 -36.0 40.2 -99.2
C 0.685 1.182 -0.023 5.7 45.2 13.5
O -0.025 2.041 -0.593 41.5 -66.5 33.3
O 0.298 0.232 0.881 -41.1 40.8 -32.1
C -1.202 0.117 0.898 32.4 -37.8 -85.2
C -1.796 0.884 1.942 -27.6 71.0 56.7
C -1.365 -1.356 1.077 -78.5 -6.4 -1.0
C -0.830 -2.236 0.013 115.9 3.7 3.0
Cl -1.353 -1.847 -1.643 -5.6 -5.6 7.7
H 2.163 -0.501 -3.481 -3.7 8.7 23.3
H 0.759 0.233 -2.619 26.2 -1.9 6.8
H 2.239 1.226 -3.058 -11.0 -27.9 17.8
H 2.562 2.148 -0.508 -6.7 -37.6 17.3
H 2.615 0.994 0.890 20.5 -11.0 47.3
H -1.554 0.435 -0.159 12.1 -10.7 42.8
H -1.378 0.603 2.943 -5.7 9.5 -18.3
H -1.637 1.994 1.732 -0.8 -31.7 13.0
H -2.908 0.777 2.027 21.5 -5.3 -8.0
H -0.975 -1.623 2.050 4.4 -8.1 3.9
H -2.494 -1.543 1.087 27.5 5.4 8.0
H -0.917 -3.299 0.273 -9.9 7.9 -12.1
H 0.393 -2.024 0.016 -70.1 -15.9 -6.3